**Computed effects of one substituent (gas phase, 298.15 K, machine-learned potential, ±0.02 eV)**

**Bond dissociation enthalpy**

substituent	molecule	product	bond dissociation enthalpy (eV)
vinyl	C=CCCCCCC(F)(F)F	C=C[CH]CCCCC(F)(F)F + [H]	3.706
methylthio	CSCCCCCC(F)(F)F	CS[CH]CCCCC(F)(F)F + [H]	4.013
cyano	N#CCCCCCC(F)(F)F	N#C[CH]CCCCC(F)(F)F + [H]	4.029
phenyl	FC(F)(F)CCCCCc1ccccc1	FC(F)(F)CCCC[CH]c1ccccc1 + [H]	3.835
isopropyl	CC(C)CCCCCC(F)(F)F	CC(C)[CH]CCCCC(F)(F)F + [H]	4.282
acetamido	CC(=O)NCCCCCC(F)(F)F	CC(=O)N[CH]CCCCC(F)(F)F + [H]	4.043
carboxy	O=C(O)CCCCCC(F)(F)F	O=C(O)[CH]CCCCC(F)(F)F + [H]	4.090
aminomethyl	NCCCCCCC(F)(F)F	NC[CH]CCCCC(F)(F)F + [H]	4.300
ethyl	CCCCCCCC(F)(F)F	CC[CH]CCCCC(F)(F)F + [H]	4.270
formyl	O=CCCCCCC(F)(F)F	O=C[CH]CCCCC(F)(F)F + [H]	3.943
chloro	FC(F)(F)CCCCCCl	FC(F)(F)CCCC[CH]Cl + [H]	4.216
ethynyl	C#CCCCCCC(F)(F)F	C#C[CH]CCCCC(F)(F)F + [H]	3.858
tert-butyl	CC(C)(C)CCCCCC(F)(F)F	CC(C)(C)[CH]CCCCC(F)(F)F + [H]	4.313
methoxycarbonyl	COC(=O)CCCCCC(F)(F)F	COC(=O)[CH]CCCCC(F)(F)F + [H]	4.104
nitro	O=[N+]([O-])CCCCCC(F)(F)F	O=[N+]([O-])[CH]CCCCC(F)(F)F + [H]	4.206
dimethylamino	CN(C)CCCCCC(F)(F)F	CN(C)[CH]CCCCC(F)(F)F + [H]	3.989
acetyl	CC(=O)CCCCCC(F)(F)F	CC(=O)[CH]CCCCC(F)(F)F + [H]	3.992
fluoro	FCCCCCC(F)(F)F	F[CH]CCCCC(F)(F)F + [H]	4.321
benzyl	FC(F)(F)CCCCCCc1ccccc1	FC(F)(F)CCCC[CH]Cc1ccccc1 + [H]	4.212
bromo	FC(F)(F)CCCCCBr	FC(F)(F)CCCC[CH]Br + [H]	4.275
hydroxymethyl	OCCCCCCC(F)(F)F	OC[CH]CCCCC(F)(F)F + [H]	4.326
methyl	CCCCCCC(F)(F)F	C[CH]CCCCC(F)(F)F + [H]	4.282
acetoxy	CC(=O)OCCCCCC(F)(F)F	CC(=O)O[CH]CCCCC(F)(F)F + [H]	4.212
carbamoyl	NC(=O)CCCCCC(F)(F)F	NC(=O)[CH]CCCCC(F)(F)F + [H]	4.062
hydroxy	OCCCCCC(F)(F)F	O[CH]CCCCC(F)(F)F + [H]	4.122
amino	NCCCCCC(F)(F)F	N[CH]CCCCC(F)(F)F + [H]	3.979
H	CCCCCC(F)(F)F	[CH2]CCCCC(F)(F)F + [H]	4.402
methylsulfonyl	CS(=O)(=O)CCCCCC(F)(F)F	CS(=O)(=O)[CH]CCCCC(F)(F)F + [H]	4.302
mercapto	FC(F)(F)CCCCCS	FC(F)(F)CCCC[CH]S + [H]	4.081
cyclopropyl	FC(F)(F)CCCCCC1CC1	FC(F)(F)CCCC[CH]C1CC1 + [H]	4.214
methoxy	COCCCCCC(F)(F)F	CO[CH]CCCCC(F)(F)F + [H]	4.122
trifluoromethyl	FC(F)(F)CCCCCC(F)(F)F	FC(F)(F)[CH]CCCCC(F)(F)F + [H]	4.410

substituent	molecule	product	bond dissociation enthalpy (eV)
trifluoromethyl	FC(F)(F)c1cccc(NCS)c1	FC(F)(F)c1c[c]ccc1 + [NH]CS	4.413
carboxy	O=C(O)c1cccc(NCS)c1	O=C(O)c1c[c]ccc1 + [NH]CS	4.406
formyl	O=Cc1cccc(NCS)c1	O=Cc1c[c]ccc1 + [NH]CS	4.412
methoxy	COc1cccc(NCS)c1	COc1c[c]ccc1 + [NH]CS	4.388
carbamoyl	NC(=O)c1cccc(NCS)c1	NC(=O)c1c[c]ccc1 + [NH]CS	4.411
acetamido	CC(=O)Nc1cccc(NCS)c1	CC(=O)Nc1c[c]ccc1 + [NH]CS	4.409
dimethylamino	CN(C)c1cccc(NCS)c1	CN(C)c1c[c]ccc1 + [NH]CS	4.377
isopropyl	CC(C)c1cccc(NCS)c1	CC(C)c1c[c]ccc1 + [NH]CS	4.373
mercapto	SCNc1cccc(S)c1	[NH]CS + Sc1c[c]ccc1	4.387
methylthio	CSc1cccc(NCS)c1	CSc1c[c]ccc1 + [NH]CS	4.385
hydroxymethyl	OCc1cccc(NCS)c1	OCc1c[c]ccc1 + [NH]CS	4.379
hydroxy	Oc1cccc(NCS)c1	Oc1c[c]ccc1 + [NH]CS	4.390
cyano	N#Cc1cccc(NCS)c1	N#Cc1c[c]ccc1 + [NH]CS	4.412
fluoro	Fc1cccc(NCS)c1	Fc1c[c]ccc1 + [NH]CS	4.394
methyl	Cc1cccc(NCS)c1	Cc1c[c]ccc1 + [NH]CS	4.372
phenyl	SCNc1cccc(-c2ccccc2)c1	[NH]CS + [c]1cccc(-c2ccccc2)c1	4.385
cyclopropyl	SCNc1cccc(C2CC2)c1	[NH]CS + [c]1cccc(C2CC2)c1	4.333
amino	Nc1cccc(NCS)c1	Nc1c[c]ccc1 + [NH]CS	4.379
H	SCNc1ccccc1	[NH]CS + [c]1ccccc1	4.371
acetoxy	CC(=O)Oc1cccc(NCS)c1	CC(=O)Oc1c[c]ccc1 + [NH]CS	4.436
tert-butyl	CC(C)(C)c1cccc(NCS)c1	CC(C)(C)c1c[c]ccc1 + [NH]CS	4.372
ethynyl	C#Cc1cccc(NCS)c1	C#Cc1c[c]ccc1 + [NH]CS	4.390
chloro	SCNc1cccc(Cl)c1	[NH]CS + Clc1c[c]ccc1	4.391
methylsulfonyl	CS(=O)(=O)c1cccc(NCS)c1	CS(=O)(=O)c1c[c]ccc1 + [NH]CS	4.428
ethyl	CCc1cccc(NCS)c1	CCc1c[c]ccc1 + [NH]CS	4.378
methoxycarbonyl	COC(=O)c1cccc(NCS)c1	COC(=O)c1c[c]ccc1 + [NH]CS	4.404
benzyl	SCNc1cccc(Cc2ccccc2)c1	[NH]CS + [c]1cccc(Cc2ccccc2)c1	4.427
aminomethyl	NCc1cccc(NCS)c1	NCc1c[c]ccc1 + [NH]CS	4.396
bromo	SCNc1cccc(Br)c1	[NH]CS + Brc1c[c]ccc1	4.390
acetyl	CC(=O)c1cccc(NCS)c1	CC(=O)c1c[c]ccc1 + [NH]CS	4.407
nitro	O=[N+]([O-])c1cccc(NCS)c1	O=[N+]([O-])c1c[c]ccc1 + [NH]CS	4.426
vinyl	C=Cc1cccc(NCS)c1	C=Cc1c[c]ccc1 + [NH]CS	4.385

**Deprotonation enthalpy**

substituent	molecule	product	deprotonation enthalpy (eV)
carbamoyl	COC(=O)COC(=O)C(N)C(N)=O	COC(=O)COC(=O)[C-](N)C(N)=O	14.897
ethynyl	C#CC(N)C(=O)OCC(=O)OC	C#C[C-](N)C(=O)OCC(=O)OC	15.073
amino	COC(=O)COC(=O)C(N)N	COC(=O)COC(=O)[C-](N)N	16.031
phenyl	COC(=O)COC(=O)C(N)c1ccccc1	COC(=O)COC(=O)[C-](N)c1ccccc1	15.179
fluoro	COC(=O)COC(=O)C(N)F	COC(=O)COC(=O)[C-](N)F	16.023
isopropyl	COC(=O)COC(=O)C(N)C(C)C	COC(=O)COC(=O)[C-](N)C(C)C	15.942
aminomethyl	COC(=O)COC(=O)C(N)CN	COC(=O)COC(=O)[C-](N)CN	15.822
bromo	COC(=O)COC(=O)C(N)Br	COC(=O)COC(=O)[C-](N)Br	15.691
ethyl	CCC(N)C(=O)OCC(=O)OC	CC[C-](N)C(=O)OCC(=O)OC	15.906
hydroxy	COC(=O)COC(=O)C(N)O	COC(=O)COC(=O)[C-](N)O	15.952
mercapto	COC(=O)COC(=O)C(N)S	COC(=O)COC(=O)[C-](N)S	15.551
dimethylamino	COC(=O)COC(=O)C(N)N(C)C	COC(=O)COC(=O)[C-](N)N(C)C	15.998
methylthio	COC(=O)COC(=O)C(N)SC	COC(=O)COC(=O)[C-](N)SC	15.604
formyl	COC(=O)COC(=O)C(N)C=O	COC(=O)COC(=O)[C-](N)C=O	14.540
carboxy	COC(=O)COC(=O)C(N)C(=O)O	COC(=O)COC(=O)[C-](N)C(=O)O	14.682
H	COC(=O)COC(=O)CN	COC(=O)COC(=O)[CH-]N	15.877
methyl	COC(=O)COC(=O)C(C)N	COC(=O)COC(=O)[C-](C)N	15.976
cyano	COC(=O)COC(=O)C(N)C#N	COC(=O)COC(=O)[C-](N)C#N	14.668
acetamido	COC(=O)COC(=O)C(N)NC(C)=O	COC(=O)COC(=O)[C-](N)NC(C)=O	15.544
methylsulfonyl	COC(=O)COC(=O)C(N)S(C)(=O)=O	COC(=O)COC(=O)[C-](N)S(C)(=O)=O	14.888
acetyl	COC(=O)COC(=O)C(N)C(C)=O	COC(=O)COC(=O)[C-](N)C(C)=O	14.737
methoxy	COC(=O)COC(=O)C(N)OC	COC(=O)COC(=O)[C-](N)OC	15.986
cyclopropyl	COC(=O)COC(=O)C(N)C1CC1	COC(=O)COC(=O)[C-](N)C1CC1	15.843
nitro	COC(=O)COC(=O)C(N)[N+](=O)[O-]	COC(=O)COC(=O)[C-](N)[N+](=O)[O-]	14.605
methoxycarbonyl	COC(=O)COC(=O)C(N)C(=O)OC	COC(=O)COC(=O)[C-](N)C(=O)OC	15.027
tert-butyl	COC(=O)COC(=O)C(N)C(C)(C)C	COC(=O)COC(=O)[C-](N)C(C)(C)C	15.935
hydroxymethyl	COC(=O)COC(=O)C(N)CO	COC(=O)COC(=O)[C-](N)CO	15.673
vinyl	C=CC(N)C(=O)OCC(=O)OC	C=C[C-](N)C(=O)OCC(=O)OC	15.231
chloro	COC(=O)COC(=O)C(N)Cl	COC(=O)COC(=O)[C-](N)Cl	15.720
acetoxy	COC(=O)COC(=O)C(N)OC(C)=O	COC(=O)COC(=O)[C-](N)OC(C)=O	15.797
trifluoromethyl	COC(=O)COC(=O)C(N)C(F)(F)F	COC(=O)COC(=O)[C-](N)C(F)(F)F	15.175
benzyl	COC(=O)COC(=O)C(N)Cc1ccccc1	COC(=O)COC(=O)[C-](N)Cc1ccccc1	15.693